Distorted molecules: calculated positions (Å) and forces (kJ/mol/Å, ±0.9); atoms in the order of the SMILES, hydrogens last

**C[C@@H](CO)N=O**

Energy above the relaxed shape: 556.0 kJ/mol

13
positions, forces
C -0.739 0.945 1.042 -54.4 887.2 -1319.3
C -0.278 0.013 -0.151 -1588.7 748.1 -83.8
C 0.945 -0.160 -0.401 1173.1 255.9 917.7
O 1.397 -0.700 -1.401 176.6 -735.9 -873.7
N -1.379 -0.941 -0.147 463.1 -475.5 -6.1
O -0.747 -2.103 -0.149 -292.6 233.9 -13.9
H -1.765 1.306 1.005 -24.9 -74.8 -49.6
H -0.621 0.501 1.775 252.9 -655.7 1244.5
H -0.209 1.970 0.853 -25.5 -197.5 109.7
H -0.712 0.669 -1.130 51.0 -111.0 173.1
H 1.332 -0.664 0.575 -4.6 -10.1 -47.1
H 1.668 0.847 -0.161 -229.8 -178.3 -83.5
H 1.043 -1.693 -1.492 104.0 313.8 32.2

**[N-]=[N+]=CCC1CC1**

Energy above the relaxed shape: 251.7 kJ/mol

15
positions, forces
N -0.609 -2.833 1.189 -153.4 770.7 6.6
N -0.869 -1.600 1.232 56.6 -476.8 96.5
C -1.206 -0.283 1.528 -33.5 -518.9 56.5
C -0.553 0.722 0.682 -624.4 -20.5 -316.3
C 0.606 0.346 -0.031 576.9 32.3 225.4
C 1.052 1.063 -1.362 207.1 -402.9 313.0
C 0.774 -0.480 -1.182 -405.2 75.4 -338.5
H -2.100 -0.307 2.258 163.1 66.9 -144.4
H -0.513 1.540 1.268 94.5 296.7 160.4
H -1.436 1.087 -0.158 198.2 -79.0 169.4
H 1.453 0.203 0.784 -121.4 32.4 -177.6
H 0.346 1.727 -1.619 -215.8 189.7 -156.6
H 2.102 1.313 -1.358 -17.3 27.3 -21.2
H -0.212 -0.813 -1.689 144.3 60.3 82.3
H 1.495 -1.195 -1.434 130.4 -53.5 44.5